# Calculated bond strengths (isolated molecules, 298.15 K, ±2 kJ/mol)

## CC(=O)CC(=O)OCF

| bond | radicals formed | bond dissociation enthalpy (kJ/mol) |
| --- | --- | --- |
| C-C | [CH3] + O=[C]CC(=O)OCF | 358 |
| C-C | C[C]=O + [CH2]C(=O)OCF | 325 |
| C-C | [CH2]C(C)=O + O=[C]OCF | 360 |
| C-O | CC(=O)C[C]=O + [O]CF | 394 |
| C-O | CC(=O)CC([O])=O + [CH2]F | 396 |
| C-F | [CH2]OC(=O)CC(C)=O + [F] | 482 |
| C-H | [CH2]C(=O)CC(=O)OCF + [H] | 404 |
| C-H | CC(=O)[CH]C(=O)OCF + [H] | 387 |
| C-H | CC(=O)CC(=O)O[CH]F + [H] | 427 |

## Nc1ccc(C(C(=O)O)C(=O)O)cc1

| bond | radicals formed | bond dissociation enthalpy (kJ/mol) |
| --- | --- | --- |
| C-N | [NH2] + O=C(O)C(C(=O)O)c1cc[c]cc1 | 440 |
| C-C | Nc1cc[c]cc1 + O=C(O)[CH]C(=O)O | 397 |
| C-C | Nc1ccc([CH]C(=O)O)cc1 + O=[C]O | 301 |
| C-O | Nc1ccc(C([C]=O)C(=O)O)cc1 + [OH] | 456 |
| N-H | [NH]c1ccc(C(C(=O)O)C(=O)O)cc1 + [H] | 385 |
| C-H | Nc1[c]cc(C(C(=O)O)C(=O)O)cc1 + [H] | 475 |
| C-H | Nc1c[c]c(C(C(=O)O)C(=O)O)cc1 + [H] | 472 |
| C-H | Nc1ccc([C](C(=O)O)C(=O)O)cc1 + [H] | 342 |
| O-H | Nc1ccc(C(C([O])=O)C(=O)O)cc1 + [H] | 459 |